**Electron affinities of radicals (calculated, gas phase, 298.15 K, ±0.02 eV)**

radical	anion	electron affinity (eV)
CC(C)c1cccc([N]CF)c1	CC(C)c1cccc([N-]CF)c1	2.090
[CH2]S(=O)(=O)C1CC(CO)CO1	[CH2-]S(=O)(=O)C1CC(CO)CO1	2.598
CS(=O)(=O)[C]1CC(CO)CO1	CS(=O)(=O)[C-]1CC(CO)CO1	1.731
CS(=O)(=O)C1CC(C[O])CO1	CS(=O)(=O)C1CC(C[O-])CO1	2.739
CP(C)[CH]C(=O)Br	CP(C)[CH-]C(=O)Br	2.906
C=CCOCC=CC([O])=O	C=CCOCC=CC(=O)[O-]	3.517
[NH]C(=O)c1ccc(F)cc1	[NH-]C(=O)c1ccc(F)cc1	3.169